# Conformers of N#Cc1ccc(C(=O)C(=O)CN)cc1 (computed, gas phase, atoms numbered as in the SMILES, hydrogens last, ±0.4 kJ/mol)

| conformer | shape | relative energy (kJ/mol) |
| --- | --- | --- |
| 1 | C5-C6-C7-O8 -6°; C6-C7-C9-O10 -35°; C7-C9-C11-N12 177°; C9-C11-N12-H19 53° | 0.00 |
| 2 | C5-C6-C7-O8 -170°; C6-C7-C9-O10 41°; C7-C9-C11-N12 41°; C9-C11-N12-H19 -84° | 2.56 |
| 3 | C5-C6-C7-O8 -169°; C6-C7-C9-O10 31°; C7-C9-C11-N12 -167°; C9-C11-N12-H19 -36° | 3.81 |
| 4 | C5-C6-C7-O8 10°; C6-C7-C9-O10 31°; C7-C9-C11-N12 53°; C9-C11-N12-H19 57° | 4.70 |